Relaxed molecules: calculated positions (Å); atoms in the order of the SMILES, hydrogens last

CN(/C=C\C(=O)O)CN

C1: at (1.893, -0.106, 1.431)
N2: at (0.901, -0.025, 0.379)
C3: at (0.488, 1.184, -0.046)
C4: at (-0.546, 1.592, -0.835)
C5: at (-1.732, 0.869, -1.235)
O6: at (-2.107, -0.232, -0.881)
O7: at (-2.497, 1.614, -2.073)
C8: at (0.457, -1.312, -0.165)
N9: at (-0.491, -2.063, 0.608)
H10: at (1.461, -0.503, 2.352)
H11: at (2.713, -0.758, 1.127)
H12: at (2.287, 0.884, 1.646)
H13: at (1.139, 1.981, 0.297)
H14: at (-0.536, 2.636, -1.109)
H15: at (-3.281, 1.079, -2.243)
H16: at (1.363, -1.910, -0.281)
H17: at (0.035, -1.125, -1.145)
H18: at (-0.171, -2.230, 1.551)
H19: at (-1.376, -1.577, 0.620)

Double bonds: C3=C4, C5=O6

Angles: C1–N2–C3 119°, C1–N2–C8 115°, C3–N2–C8 125°, N2–C3–C4 133°, C3–C4–C5 129°, C4–C5–O6 129°, C4–C5–O7 111°, O6–C5–O7 120°, N2–C8–N9 117°

O=CCC(F)(F)F

O1: at (-1.872, -1.098, -1.172)
C2: at (-1.289, -0.244, -0.557)
C3: at (-0.075, -0.544, 0.295)
C4: at (0.971, 0.531, 0.193)
F5: at (0.504, 1.710, 0.626)
F6: at (2.050, 0.237, 0.919)
F7: at (1.370, 0.706, -1.072)
H8: at (-1.628, 0.804, -0.570)
H9: at (0.352, -1.498, -0.002)
H10: at (-0.385, -0.603, 1.340)

Double bond: O1=C2

Angles: O1–C2–C3 122°, C2–C3–C4 112°, C3–C4–F5 111°, C3–C4–F6 112°, C3–C4–F7 111°, F5–C4–F6 107°, F5–C4–F7 107°, F6–C4–F7 108°